Computed conformers (isolated molecules, atoms numbered as in the SMILES, hydrogens last, ±0.4 kJ/mol)

**OC[C@@H]1CCC[C@H](F)C1**

| conformer | shape | ΔE (kJ/mol) |
| --- | --- | --- |
| 1 | H10-O1-C2-C3 -180°; O1-C2-C3-C4 -175°; C2 on C3 equatorial; F8 on C7 equatorial | 0.0 |
| 2 | H10-O1-C2-C3 -66°; O1-C2-C3-C4 -59°; C2 on C3 equatorial; F8 on C7 equatorial | 0.4 |
| 3 | H10-O1-C2-C3 73°; O1-C2-C3-C4 60°; C2 on C3 equatorial; F8 on C7 equatorial | 1.2 |
| 4 | H10-O1-C2-C3 -82°; O1-C2-C3-C4 170°; C2 on C3 axial; F8 on C7 axial | 4.2 |
| 5 | H10-O1-C2-C3 -63°; O1-C2-C3-C4 -62°; C2 on C3 axial; F8 on C7 axial | 6.4 |

**OC[C@@H]1CCC[C@H](O)C1**

| conformer | shape | ΔE (kJ/mol) |
| --- | --- | --- |
| 1 | H10-O1-C2-C3 -179°; O1-C2-C3-C4 -175°; C6-C7-O8-H21 -177°; C2 on C3 equatorial; O8 on C7 equatorial | 0.0 |
| 2 | H10-O1-C2-C3 69°; O1-C2-C3-C4 -64°; C6-C7-O8-H21 -180°; C2 on C3 equatorial; O8 on C7 equatorial | 1.1 |
| 3 | H10-O1-C2-C3 -177°; O1-C2-C3-C4 -174°; C6-C7-O8-H21 58°; C2 on C3 equatorial; O8 on C7 equatorial | 1.6 |
| 4 | H10-O1-C2-C3 -68°; O1-C2-C3-C4 -173°; C6-C7-O8-H21 -59°; C2 on C3 equatorial; O8 on C7 equatorial | 2.2 |
| 5 | H10-O1-C2-C3 64°; O1-C2-C3-C4 -177°; C6-C7-O8-H21 57°; C2 on C3 equatorial; O8 on C7 equatorial | 2.2 |

**OC[C@@H]1CCC[C@@H](c2ccccc2)C1**

| conformer | shape | ΔE (kJ/mol) |
| --- | --- | --- |
| 1 | H15-O1-C2-C3 180°; O1-C2-C3-C4 -62°; C6-C7-C8-C9 62°; C2 on C3 axial; C8 on C7 equatorial | 0.0 |
| 2 | H15-O1-C2-C3 59°; O1-C2-C3-C4 -177°; C6-C7-C8-C9 59°; C2 on C3 axial; C8 on C7 equatorial | 0.0 |
| 3 | H15-O1-C2-C3 62°; O1-C2-C3-C4 -177°; C6-C7-C8-C9 -5°; C2 on C3 equatorial; C8 on C7 axial | 2.5 |
| 4 | H15-O1-C2-C3 178°; O1-C2-C3-C4 -176°; C6-C7-C8-C9 -12°; C2 on C3 equatorial; C8 on C7 axial | 3.8 |
| 5 | H15-O1-C2-C3 -179°; O1-C2-C3-C4 63°; C6-C7-C8-C9 -4°; C2 on C3 equatorial; C8 on C7 axial | 4.8 |

**OC[C@@H]1CCC[C@H](c2ccccc2)C1**

| conformer | shape | ΔE (kJ/mol) |
| --- | --- | --- |
| 1 | H15-O1-C2-C3 -180°; O1-C2-C3-C4 -62°; C6-C7-C8-C9 119°; C2 on C3 equatorial; C8 on C7 equatorial | 0.0 |
| 2 | H15-O1-C2-C3 -65°; O1-C2-C3-C4 -60°; C6-C7-C8-C9 118°; C2 on C3 equatorial; C8 on C7 equatorial | 0.4 |
| 3 | H15-O1-C2-C3 -178°; O1-C2-C3-C4 -174°; C6-C7-C8-C9 119°; C2 on C3 equatorial; C8 on C7 equatorial | 0.4 |
| 4 | H15-O1-C2-C3 -64°; O1-C2-C3-C4 -63°; C6-C7-C8-C9 113° | 24.5 |
| 5 | H15-O1-C2-C3 177°; O1-C2-C3-C4 -66°; C6-C7-C8-C9 114° | 24.8 |

**S[C@@H]1CCC[C@@H](Br)C1**

| conformer | shape | ΔE (kJ/mol) |
| --- | --- | --- |
| 1 | H9-S1-C2-C3 62°; S1 on C2 equatorial; Br7 on C6 axial | 0.0 |
| 2 | H9-S1-C2-C3 -63°; S1 on C2 equatorial; Br7 on C6 axial | 1.6 |
| 3 | H9-S1-C2-C3 -175°; S1 on C2 axial; Br7 on C6 equatorial | 3.4 |
| 4 | H9-S1-C2-C3 -61°; S1 on C2 axial; Br7 on C6 equatorial | 4.2 |
| 5 | H9-S1-C2-C3 59°; S1 on C2 axial; Br7 on C6 equatorial | 5.2 |

**S[C@@H]1CCC[C@H](Br)C1**

| conformer | shape | ΔE (kJ/mol) |
| --- | --- | --- |
| 1 | H9-S1-C2-C3 62°; S1 on C2 equatorial; Br7 on C6 equatorial | 0.0 |
| 2 | H9-S1-C2-C3 -179°; S1 on C2 equatorial; Br7 on C6 equatorial | 1.1 |
| 3 | H9-S1-C2-C3 -61°; S1 on C2 equatorial; Br7 on C6 equatorial | 1.6 |
| 4 | H9-S1-C2-C3 73°; S1 on C2 axial; Br7 on C6 axial | 14.6 |
| 5 | H9-S1-C2-C3 -77°; S1 on C2 axial; Br7 on C6 axial | 16.0 |